Calculated geometry and vibrations (isolated molecules, Å, at the energy minimum):

CC(=O)c1nc([N+](=O)[O-])cs1, C5H4N2O3S:

Harmonic vibrations (cm^-1): 49, 62, 112, 120, 136, 226, 241, 319, 376, 447, 470, 558, 590, 608, 647, 716, 759, 807, 829, 891, 947, 965, 1046, 1082, 1124, 1304, 1352, 1392, 1406, 1466, 1475, 1489, 1531, 1611, 1755, 3058, 3130, 3176, 3277
Zero-point energy: 2.576 eV
Entropy at 298.15 K (vibrations below 60 cm^-1 counted as 60): 423.0 J/(mol K)
Rotational constants (GHz): 1.991, 0.642, 0.487

15
CC(=O)c1nc([N+](=O)[O-])cs1
O 2.1291 2.0161 -1.3081
S -1.5953 -0.9672 -1.1407
N 0.3807 0.3349 -0.1231
C 0.3081 0.6263 -1.4398
O 1.1284 1.7788 -3.2249
C -0.5750 -0.5027 0.1744
H -0.8827 0.1497 -3.2177
N 1.2697 1.5488 -2.0299
C 0.0989 -0.6187 2.6237
H 1.1262 -0.8662 2.3607
H -0.1876 -1.1037 3.5507
C -0.8250 -1.0604 1.5320
C -0.6822 0.0311 -2.1680
O -1.7481 -1.8313 1.6832
H 0.0547 0.4646 2.7276

CC(C)(C)c1csc(Br)n1, C7H10BrNS:

Harmonic vibrations (cm^-1): 46, 108, 125, 209, 235, 249, 266, 287, 302, 314, 326, 370, 403, 495, 528, 552, 678, 714, 761, 812, 875, 934, 950, 960, 967, 1037, 1051, 1054, 1125, 1243, 1249, 1270, 1335, 1397, 1400, 1426, 1468, 1484, 1496, 1497, 1507, 1511, 1524, 1558, 3029, 3030, 3034, 3104, 3107, 3107, 3114, 3126, 3129, 3262
Zero-point energy: 4.286 eV
Entropy at 298.15 K (vibrations below 60 cm^-1 counted as 60): 431.7 J/(mol K)
Rotational constants (GHz): 1.700, 0.424, 0.366

20
CC(C)(C)c1csc(Br)n1
C 1.0431 -1.1330 -0.9713
H -0.2466 2.0746 -1.1260
H 2.0445 -0.8543 -0.6416
H -1.3327 -0.6055 -2.2127
H 0.7636 -2.0613 -0.4766
C -0.3704 -0.6019 2.8764
S 0.0726 1.0198 3.2384
C 0.0371 -0.0259 -0.6456
H 1.4520 1.5826 -1.0143
C 0.4576 1.2680 -1.3334
H -1.6719 -1.3597 -0.6467
H 1.0706 -1.3043 -2.0480
H -2.0869 0.3366 -0.9197
Br -0.8099 -1.7861 4.2548
N -0.3785 -0.9273 1.6293
H 0.5697 2.2540 1.1801
C 0.2668 1.2917 1.5539
C -0.0120 0.1571 0.8497
H 0.4842 1.1155 -2.4120
C -1.3529 -0.4406 -1.1348

CC(C)(C)c1csc(C#N)n1, C8H10N2S:

Harmonic vibrations (cm^-1): 45, 104, 116, 175, 215, 234, 280, 304, 305, 326, 328, 400, 433, 440, 495, 549, 553, 586, 718, 729, 779, 820, 890, 951, 955, 962, 968, 1051, 1055, 1123, 1179, 1248, 1250, 1273, 1339, 1398, 1401, 1428, 1470, 1485, 1496, 1497, 1508, 1512, 1521, 1547, 2284, 3029, 3032, 3035, 3105, 3108, 3109, 3115, 3127, 3130, 3263
Zero-point energy: 4.512 eV
Entropy at 298.15 K (vibrations below 60 cm^-1 counted as 60): 430.8 J/(mol K)
Rotational constants (GHz): 1.872, 0.619, 0.517

21
CC(C)(C)c1csc(C#N)n1
H 2.0400 1.2268 -0.1089
H 2.0181 -0.1726 0.9711
H -0.1616 -0.9219 2.0383
C -0.5551 2.0229 0.2809
C -0.5798 0.0601 1.8252
C -0.1875 -0.2873 -0.5868
H -0.3743 2.6854 1.1267
C 1.5650 0.7971 0.7735
H 1.7600 1.4537 1.6217
N 0.6376 -4.7141 -1.9893
H -1.6586 -0.0431 1.7052
H -1.6337 1.9547 0.1341
S -0.8942 -1.3811 -2.7695
H -0.3897 0.7131 2.6774
N 0.2976 -1.5686 -0.5019
H -0.1107 2.4810 -0.6036
C -0.8593 -0.0148 -1.7497
C 0.0550 0.6549 0.5653
C 0.3623 -3.6085 -1.7831
C -0.0040 -2.2443 -1.5770
H -1.3270 0.9066 -2.0497

CC(C)(C)c1csc(C(=O)O)n1, C8H11NO2S:

Harmonic vibrations (cm^-1): 42, 78, 117, 120, 195, 222, 234, 276, 298, 305, 318, 329, 377, 405, 442, 520, 521, 554, 670, 685, 722, 766, 771, 792, 824, 888, 951, 957, 963, 966, 1051, 1054, 1108, 1138, 1247, 1250, 1271, 1280, 1343, 1398, 1401, 1408, 1428, 1481, 1485, 1495, 1497, 1508, 1512, 1525, 1552, 1835, 3030, 3032, 3036, 3106, 3109, 3110, 3116, 3124, 3127, 3261, 3679
Zero-point energy: 4.978 eV
Entropy at 298.15 K (vibrations below 60 cm^-1 counted as 60): 451.5 J/(mol K)
Rotational constants (GHz): 1.545, 0.527, 0.430

23
CC(C)(C)c1csc(C(=O)O)n1
H 1.4532 2.4206 0.3992
H -1.8295 0.7237 1.0183
H -1.6519 -2.8121 0.5945
C 0.5464 -2.3160 0.6166
C 0.5482 -0.1742 0.0809
C -0.9430 0.8927 -1.5745
H 0.3617 3.1474 -0.7780
C 0.8778 2.2270 -0.5068
O -1.3511 -3.7027 0.8347
C 1.8949 -0.3854 0.2248
H -0.5437 1.6732 1.7720
H -1.6755 0.0989 -1.4393
H -1.4694 1.8083 -1.8458
C -0.1419 1.1144 -0.2889
N -0.2097 -1.2969 0.3099
S 2.2251 -2.0057 0.6541
H 1.5695 1.9802 -1.3130
C -0.0171 -3.6593 0.9131
O 0.6594 -4.6087 1.1946
H 2.6938 0.3248 0.1012
H -1.6188 2.4263 0.5866
C -1.0931 1.5066 0.8450
H -0.2852 0.6170 -2.3991

CC(C)(C)c1csc(CN)n1, C8H14N2S:

Harmonic vibrations (cm^-1): 21, 51, 111, 129, 199, 224, 233, 276, 287, 303, 306, 326, 342, 374, 404, 465, 537, 551, 596, 718, 762, 772, 816, 881, 897, 930, 950, 957, 965, 968, 1050, 1053, 1094, 1128, 1156, 1204, 1248, 1248, 1271, 1345, 1380, 1395, 1399, 1406, 1425, 1483, 1485, 1496, 1496, 1506, 1510, 1515, 1537, 1564, 1679, 3028, 3029, 3033, 3047, 3094, 3102, 3105, 3106, 3111, 3124, 3127, 3262, 3500, 3577
Zero-point energy: 5.807 eV
Entropy at 298.15 K (vibrations below 60 cm^-1 counted as 60): 453.3 J/(mol K)
Rotational constants (GHz): 1.513, 0.658, 0.514

25
CC(C)(C)c1csc(CN)n1
N 0.2750 -3.4230 1.7657
H -1.0410 3.2192 -1.2127
H 0.3204 2.4307 -2.0093
H 0.2625 -2.8569 2.6048
C 1.3677 -1.6233 0.4300
S 2.7970 -0.7869 -0.0639
H -1.1428 0.3986 -2.4129
C 1.8345 0.5655 -0.4969
H -0.6879 1.9714 1.5721
H -2.2264 2.1216 0.7121
H 1.4533 -3.7145 0.0844
C -1.6208 0.5696 -1.4477
C -0.6485 1.2380 -0.4720
C -1.3563 1.4814 0.8634
H 2.3277 -3.1956 1.5060
C 0.5194 0.3123 -0.2414
N 0.2721 -0.9408 0.2860
C -0.1815 2.5688 -1.0508
H -1.6872 0.5396 1.2979
H -2.4910 1.2087 -1.6030
H 0.5022 3.0791 -0.3713
C 1.4075 -3.0420 0.9429
H -1.9571 -0.3888 -1.0561
H 2.2792 1.4585 -0.8995
H -0.5781 -3.1913 1.2724

CC(C)(C)c1csc(O)n1, C7H11NOS:

Harmonic vibrations (cm^-1): 53, 118, 179, 230, 274, 276, 300, 305, 316, 324, 386, 398, 412, 474, 551, 592, 600, 712, 729, 741, 814, 873, 949, 956, 963, 965, 1050, 1053, 1117, 1183, 1248, 1252, 1270, 1341, 1395, 1398, 1416, 1426, 1484, 1495, 1497, 1507, 1510, 1524, 1568, 1584, 3029, 3030, 3034, 3104, 3107, 3108, 3113, 3125, 3128, 3267, 3791
Zero-point energy: 4.689 eV
Entropy at 298.15 K (vibrations below 60 cm^-1 counted as 60): 413.1 J/(mol K)
Rotational constants (GHz): 2.185, 0.775, 0.653

21
CC(C)(C)c1csc(O)n1
H -2.0768 1.0355 -0.3997
C -1.4097 1.1492 0.4550
H -1.9762 -1.2050 1.7108
S 1.5249 -0.9872 -2.7471
C -0.5104 -0.0800 0.6096
H -0.8101 2.0452 0.3057
H -0.7586 -2.2146 0.9316
H -0.1915 0.2293 2.7258
C 0.4061 0.1109 1.8211
C -1.3721 -1.3211 0.8111
H -0.1646 -2.1961 -1.4362
H 1.0265 0.9962 1.6942
H 2.7898 2.1474 -2.0614
C 0.3898 -1.2758 -1.4764
H -2.0486 -1.4747 -0.0304
H -2.0177 1.2808 1.3512
C 1.8501 0.5457 -2.0288
H 1.0604 -0.7517 1.9507
N 1.1928 0.8305 -0.9565
O 2.7525 1.3525 -2.6055
C 0.3434 -0.2171 -0.6249